# Computed geometry (gas phase, Å, at the energy minimum)

## CC(=O)N[C@@H]1CN[C@@H]2[C@@H](F)[C@H](/C=N\O)CS[C@@]21[Si](C)(C)C, C13H24FN3O2SSi

45
C13H24FN3O2SSi
Si -0.999 -1.433 -0.972
H -3.317 -2.193 -0.955
C 0.940 0.532 2.156
H 0.651 1.574 2.314
H -0.170 -1.292 1.821
S -0.567 1.575 -0.448
H -1.763 1.179 1.886
C 2.484 2.717 -0.677
H 0.808 -3.122 -1.259
H 1.737 -1.331 0.020
H 0.141 1.242 -2.716
F 1.982 -0.555 -2.318
H 5.335 2.928 -1.471
O 4.489 2.491 -1.590
H -0.783 -3.875 -1.159
H 2.832 -0.012 1.542
C 2.269 0.279 -1.231
H -1.667 -0.101 -2.953
C 1.946 1.709 -1.649
C -3.551 0.125 3.342
H 0.237 2.919 -2.183
H 2.473 1.856 -2.594
H -1.724 -1.831 -3.262
H 1.227 0.109 3.118
C -1.136 -1.039 -2.792
H 1.821 3.165 0.051
H -2.762 -1.967 0.704
C -2.295 -0.544 2.845
C -0.235 -0.238 1.545
C -0.153 -3.085 -0.745
H -3.224 -0.566 -0.282
C -0.013 -0.114 0.010
H -4.398 -0.507 3.089
H -3.703 1.118 2.923
H -3.500 0.196 4.426
C 1.519 -0.256 -0.023
N 3.684 3.146 -0.635
H 3.340 0.197 -1.044
H 0.008 -3.319 0.309
O -2.017 -1.694 3.139
H -0.171 -0.995 -3.292
C 0.455 1.889 -1.901
N 2.015 0.447 1.170
N -1.508 0.219 2.039
C -2.736 -1.541 -0.299

Rotational constants (GHz): 0.432, 0.200, 0.169

## CC(=O)N[C@@H]1CN[C@@H]2CN(C#CC3CCC3)CS[C@@H]21, C14H21N3OS

40
C14H21N3OS
H 0.662 -6.451 3.339
H 0.080 6.451 -3.515
H 0.110 -2.955 4.386
C -0.699 2.320 -2.487
N 0.030 -0.466 0.617
H 1.264 1.394 -2.188
C 0.009 -0.954 -0.763
C 0.207 -2.306 2.398
H -1.037 4.195 -1.567
C 1.475 -4.338 3.411
C 0.133 -1.446 1.551
C 0.980 0.623 0.805
H -1.610 -4.605 3.703
C -0.476 0.115 -1.719
C -2.082 1.811 -2.030
O 1.158 3.884 -3.787
C 0.507 5.903 -2.678
C 0.426 4.428 -2.981
H 1.977 0.337 0.449
H -0.668 -1.804 -0.806
C 0.265 -3.368 3.388
H 1.870 -4.466 2.404
H 1.552 6.183 -2.589
H 1.010 -1.292 -1.065
H 0.398 -5.577 4.858
H -0.381 -0.294 -2.731
C 0.288 1.443 -1.706
H -2.499 2.469 -1.267
H -0.793 -4.807 2.138
H -2.775 1.791 -2.870
C -0.647 -4.609 3.198
C 0.494 -5.472 3.778
S 0.451 2.126 -0.032
H 2.288 -4.110 4.095
N -1.878 0.461 -1.482
H -0.544 2.107 -3.545
H -2.003 0.495 -0.477
H 1.039 0.862 1.863
N -0.554 3.744 -2.323
H -0.025 6.178 -1.770

Rotational constants (GHz): 1.148, 0.120, 0.115